Calculated bonds broken and formed (gas phase, 298.15 K, bond dissociation enthalpies in kJ/mol, ±2 kJ/mol)

OCCn1cccc1 + F → OCF + Cn1cccc1; broken C-C in OCCn1cccc1 340, F-H in F 570; formed C-F in OCF 488, C-H in Cn1cccc1 390; ΔH 910 - 878 = 32 kJ/mol